Bonds broken and formed, calculated (isolated molecules, 298.15 K, bond dissociation enthalpies in kcal/mol, machine-learned potential, ±0.6 kcal/mol)

CCC(C)CCOC + hydrogen fluoride, F → COCCF + butane, CCCC
Broken: C-C in CCC(C)CCOC 87.8, F-H in hydrogen fluoride, F 136.3
Formed: C-F in COCCF 112.4, C-H in butane, CCCC 98.7
ΔH = 224.1 - 211.1 = 13.0 kcal/mol

COC(=O)CC=Cc1cccc(C(=O)OC)c1 + ammonia, N → COC(N)=O + CC=Cc1cccc(C(=O)OC)c1
Broken: C-C in COC(=O)CC=Cc1cccc(C(=O)OC)c1 74.3, N-H in ammonia, N 107.2
Formed: C-N in COC(N)=O 104.2, C-H in CC=Cc1cccc(C(=O)OC)c1 83.0
ΔH = 181.5 - 187.2 = -5.7 kcal/mol